## Computed electron affinities of radicals (isolated molecules, 298.15 K, from a machine-learned potential, ±2 kJ/mol)

| radical | anion | electron affinity (kJ/mol) |
| --- | --- | --- |
| O=C([CH]F)OCc1ccc(F)cc1 | O=C([CH-]F)OCc1ccc(F)cc1 | 184.0 |
| COc1ccc(C([NH])=O)o1 | COc1ccc(C([NH-])=O)o1 | 281.9 |
| [O]c1cccc2cc(C3CC3)[nH]c12 | [O-]c1cccc2cc(C3CC3)[nH]c12 | 198.4 |
| Oc1cccc2c1[N]C(C1CC1)=C2 | Oc1cccc2cc(C3CC3)[n-]c12 | 233.4 |
| C=NOC(=O)[CH]COC | C=NOC(=O)[CH-]COC | 210.4 |
| N#Cc1ccc(C2[N]C(=O)C2C(=O)O)cc1 | N#Cc1ccc(C2[N-]C(=O)C2C(=O)O)cc1 | 393.6 |
| N#Cc1ccc(C2NC(=O)[C]2C(=O)O)cc1 | N#Cc1ccc(C2NC(=O)[C-]2C(=O)O)cc1 | 337.9 |
| N#Cc1ccc(C2NC(=O)C2C([O])=O)cc1 | N#Cc1ccc(C2NC(=O)C2C(=O)[O-])cc1 | 404.7 |
| C=CCOC(=O)[CH]C1CC1 | C=CCOC(=O)[CH-]C1CC1 | 153.3 |
| C[N]C(=O)c1cccc(SC)c1 | C[N-]C(=O)c1cccc(SC)c1 | 284.4 |
| C=COC(=O)[CH]CCO | C=COC(=O)[CH-]CCO | 229.3 |
| C=COC(=O)CCC[O] | C=COC(=O)CCC[O-] | 207.4 |
| COC(=O)[C]1CCCC(C(N)=O)O1 | COC(=O)[C-]1CCCC(C(N)=O)O1 | 175.4 |
| COC(=O)C1CCC[C](C(N)=O)O1 | COC(=O)C1CCC[C-](C(N)=O)O1 | 126.2 |
| COC(=O)C1CCCC(C([NH])=O)O1 | COC(=O)C1CCCC(C([NH-])=O)O1 | 290.3 |
| [O]Cc1ccc2ccc(Cl)cc2n1 | [O-]Cc1ccc2ccc(Cl)cc2n1 | 234.1 |